**Electron affinities of radicals, computed (isolated molecules, 298.15 K, machine-learned potential, ±0.5 kcal/mol)**

radical: anion; electron affinity (kcal/mol)
CC(C)C1[CH]C(=O)N(C)C1: CC(C)C1[CH-]C(=O)N(C)C1; 35.1
CC#C[CH]C(C)=O: CC#C[CH-]C(C)=O; 42.7
[CH2]C(=O)CC#CC: [CH2-]C(=O)CC#CC; 44.5
CSC(C)(C)C[NH]: CSC(C)(C)C[NH-]; 23.6
C=Cc1cccc(OC[N]C(C)=O)c1: C=Cc1cccc(OC[N-]C(C)=O)c1; 75.4
[CH2]C(=O)NCOc1cccc(C=C)c1: C=Cc1cccc(OCNC([CH2-])=O)c1; 47.8
C1CCC2CCCCC2C[N]C1: C1CCC2CCCCC2C[N-]C1; 17.3
CC(C)(C)C[N]S(=O)(=O)c1cccc(CO)c1: CC(C)(C)C[N-]S(=O)(=O)c1cccc(CO)c1; 75.2
CC(C)(C)CNS(=O)(=O)c1cccc(C[O])c1: CC(C)(C)CNS(=O)(=O)c1cccc(C[O-])c1; 62.4